Calculated bond strengths (isolated molecules, 298.15 K, from a machine-learned potential, ±0.5 kcal/mol)

O=CCCCCON=O

bond: radicals formed | bond dissociation enthalpy (kcal/mol)
N-O: [O]CCCCC=O + [N]=O | 41.6
C-O: [CH2]CCCC=O + [O]N=O | 60.8
C-C: [CH2]C=O + [CH2]CCON=O | 83.3
C-C: formyl radical, [CH]=O + [CH2]CCCON=O | 84.2
C-C: [CH2]CCC=O + [CH2]ON=O | 88.3
C-H: O=[C]CCCCON=O + hydrogen atom, [H] | 89.5
C-C: [CH2]CC=O + [CH2]CON=O | 90.5
C-H: O=C[CH]CCCON=O + hydrogen atom, [H] | 91.1
C-H: O=CCCC[CH]ON=O + hydrogen atom, [H] | 96.9
C-H: O=CC[CH]CCON=O + hydrogen atom, [H] | 99.6
C-H: O=CCC[CH]CON=O + hydrogen atom, [H] | 100.1

C=CCNC=CCCl

C-N: allyl radical, [CH2]C=C + [NH]C=CCCl | 57.3
C-Cl: [CH2]C=CNCC=C + chlorine atom, [Cl] | 68.4
C-H: C=C[CH]NC=CCCl + hydrogen atom, [H] | 78.6
C-H: C=CCNC=C[CH]Cl + hydrogen atom, [H] | 83.9
N-H: C=CC[N]C=CCCl + hydrogen atom, [H] | 86.2
C-C: vinyl radical, [CH]=C + [CH2]NC=CCCl | 92.3
C-C: [CH]=CNCC=C + [CH2]Cl | 101.6
C-N: C=CC[NH] + [CH]=CCCl | 102.1
C-H: C=CCN[C]=CCCl + hydrogen atom, [H] | 107.6
C-H: C=[C]CNC=CCCl + hydrogen atom, [H] | 108.2
C-H: C=CCNC=[C]CCl + hydrogen atom, [H] | 112.2
C-H: [CH]=CCNC=CCCl + hydrogen atom, [H] | 112.4